**Bond lengths and angles of O=[N+]([O-])c1ccc(-c2ccccc2)[nH]1, computed (gas phase, atoms numbered as in the SMILES, hydrogens last)**

bond: length (Å)
- O1=N2: 1.223
- N2-O3: 1.232
- N2-C4: 1.418
- C4:C5: 1.375
- C5:C6: 1.409
- C6:C7: 1.390
- C7-C8: 1.460
- C8:C9: 1.397
- C9:C10: 1.388
- C10:C11: 1.391
- C11:C12: 1.390
- C12:C13: 1.389
- C7:N14: 1.364
- N14:C4: 1.360
- C13:C8: 1.397
- C5-H15: 1.074
- C6-H16: 1.076
- C9-H17: 1.081
- C10-H18: 1.081
- C11-H19: 1.080
- C12-H20: 1.081
- C13-H21: 1.082
- N14-H22: 1.005

angle: value (degrees)
- O1-N2-O3: 125.3
- O1-N2-C4: 117.9
- O3-N2-C4: 116.8
- N2-C4-C5: 130.6
- N2-C4-N14: 119.6
- C5-C4-N14: 109.8
- C4-C5-C6: 105.7
- C5-C6-C7: 108.2
- C6-C7-C8: 130.5
- C6-C7-N14: 107.4
- C8-C7-N14: 122.1
- C7-C8-C9: 120.0
- C7-C8-C13: 121.1
- C9-C8-C13: 118.9